# Proton affinities of N#CCc1ccc(-c2ccc([N+](=O)[O-])cc2)cc1 (computed, isolated molecules, 298.15 K, ±3 kJ/mol)

| ion formed | atom | proton affinity (kJ/mol) |
| --- | --- | --- |
| [NH+]#CCc1ccc(-c2ccc([N+](=O)[O-])cc2)cc1 | N | 791 |